# Bond dissociation enthalpy by substituent, computed (isolated molecules, 298.15 K, ±0.02 eV)

substituent,molecule,product,bond dissociation enthalpy (eV)
carboxy,CC(C)(F)CC(=O)O,[CH3] + C[C](F)CC(=O)O,3.994
formyl,CC(C)(F)CC=O,[CH3] + C[C](F)CC=O,3.963
nitro,CC(C)(F)C[N+](=O)[O-],[CH3] + C[C](F)C[N+](=O)[O-],3.911
methyl,CCC(C)(C)F,CC[C](C)F + [CH3],3.930
methylthio,CSCC(C)(C)F,CSC[C](C)F + [CH3],3.874
hydroxymethyl,CC(C)(F)CCO,[CH3] + C[C](F)CCO,3.939
trifluoromethyl,CC(C)(F)CC(F)(F)F,[CH3] + C[C](F)CC(F)(F)F,3.907
amino,CC(C)(F)CN,[CH3] + C[C](F)CN,3.974
acetoxy,CC(=O)OCC(C)(C)F,C[C](F)COC(C)=O + [CH3],3.933
benzyl,CC(C)(F)CCc1ccccc1,[CH3] + C[C](F)CCc1ccccc1,3.935
methoxy,COCC(C)(C)F,COC[C](C)F + [CH3],3.983
mercapto,CC(C)(F)CS,[CH3] + C[C](F)CS,3.886

substituent,molecule,product,bond dissociation enthalpy (eV)
ethyl,CCNC(=O)NCC,CC[N]C(=O)NCC + [H],4.388
methyl,CCNC(=O)NC,CCNC(=O)[N]C + [H],4.370
chloromethyl,CCNC(=O)NCCl,CCNC(=O)[N]CCl + [H],4.527
methoxymethyl,CCNC(=O)NCOC,CCNC(=O)[N]COC + [H],4.521
H,CCNC(N)=O,CCNC([NH])=O + [H],4.649
hydroxymethyl,CCNC(=O)NCO,CCNC(=O)[N]CO + [H],4.506
cyanomethyl,CCNC(=O)NCC#N,CCNC(=O)[N]CC#N + [H],4.408
formyl,CCNC(=O)NC=O,CCNC(=O)[N]C=O + [H],5.077
nitro,CCNC(=O)N[N+](=O)[O-],CCNC(=O)[N][N+](=O)[O-] + [H],4.569